## Reaction enthalpies from bond strengths, computed (gas phase, 298.15 K, bond dissociation enthalpies in kJ/mol, ±2 kJ/mol)

NC(=O)CC(=O)NCF + S → FCS + NC(=O)CC(N)=O; broken C-N in NC(=O)CC(=O)NCF 430.7, S-H in S 380.5; formed C-S in FCS 317.3, N-H in NC(=O)CC(N)=O 477.9; ΔH 811.2 - 795.2 = 16.0 kJ/mol

CN(C)CC(N)(O)Cl + F → CN(C)CC(N)(O)F + Cl; broken C-Cl in CN(C)CC(N)(O)Cl 339.3, F-H in F 570.3; formed C-F in CN(C)CC(N)(O)F 500.4, Cl-H in Cl 431.1; ΔH 909.6 - 931.5 = -21.9 kJ/mol